Computed effects of one substituent (gas phase, 298.15 K, ±0.02 eV)

**Bond dissociation enthalpy**

substituent,molecule,product,bond dissociation enthalpy (eV)
4-pyridyl,COc1ccc(CCC(Cl)c2ccncc2)cc1,COc1ccc(CC[CH]c2ccncc2)cc1 + [Cl],3.198
acetyl,COc1ccc(CCC(Cl)C(C)=O)cc1,COc1ccc(CC[CH]C(C)=O)cc1 + [Cl],3.282
dimethylamino,COc1ccc(CCC(Cl)N(C)C)cc1,COc1ccc(CC[CH]N(C)C)cc1 + [Cl],3.643
H,COc1ccc(CCCCl)cc1,[CH2]CCc1ccc(OC)cc1 + [Cl],3.739
ethyl,CCC(Cl)CCc1ccc(OC)cc1,CC[CH]CCc1ccc(OC)cc1 + [Cl],3.764

**Deprotonation enthalpy**

substituent,molecule,product,deprotonation enthalpy (eV)
cyano,N#CCNC(=O)C(N)C#N,N#CC[N-]C(=O)C(N)C#N,14.298
trifluoromethyl,N#CC(N)C(=O)NCC(F)(F)F,N#CC(N)C(=O)[N-]CC(F)(F)F,14.467
fluoro,N#CC(N)C(=O)NCF,N#CC(N)C(=O)[N-]CF,14.631
ethynyl,C#CCNC(=O)C(N)C#N,C#CC[N-]C(=O)C(N)C#N,14.703
phenyl,N#CC(N)C(=O)NCc1ccccc1,N#CC(N)C(=O)[N-]Cc1ccccc1,14.787

**Proton affinity**

substituent,molecule,product,proton affinity (eV)
carboxy,CC(=O)OCOC(=O)C(O)C(=O)O,CC(=O)OC[OH+]C(=O)C(O)C(=O)O,8.004
methoxy,COC(O)C(=O)OCOC(C)=O,COC(O)C(=O)[OH+]COC(C)=O,8.034
methyl,CC(=O)OCOC(=O)C(C)O,CC(=O)OC[OH+]C(=O)C(C)O,8.074
hydroxymethyl,CC(=O)OCOC(=O)C(O)CO,CC(=O)OC[OH+]C(=O)C(O)CO,8.147
cyclopropyl,CC(=O)OCOC(=O)C(O)C1CC1,CC(=O)OC[OH+]C(=O)C(O)C1CC1,8.232